# Tautomers, calculated (gas phase, 298.15 K, ±1.5 kJ/mol)

| tautomer A | tautomer B | ΔH (A to B) (kJ/mol) | ΔG (A to B) (kJ/mol) |
| --- | --- | --- | --- |
| O=C1CCC(CO)N1 | OCC1CCC(O)=N1 | 42.0 | 42.1 |
| O=C1CCC(CO)N1 | OCC1CC=C(O)N1 | 109.9 | 109.4 |